Enthalpies of isomers, computed (isolated molecules, 298.15 K)

**C9H17NO4 (±1 kJ/mol)**

isomer	relative enthalpy (kJ/mol)
OC[C@H]1C[C@H](O)CC[C@@](O)(/C=N\O)C1	10.9
OC[C@H]1C[C@H](O)CC[C@](O)(/C=N\O)C1	9.8
OC[C@H]1C[C@@H](O)CC[C@](O)(/C=N\O)C1	1.8
OC[C@H]1C[C@H](O)CC[C@](O)(/C=N/O)C1	0.0

**C18H22N2O3S (±1.4 kJ/mol)**

isomer	relative enthalpy (kJ/mol)
C[C@]12CCC[C@@H]1Cc1c(CN)oc(NS(=O)(=O)c3ccccc3)c12	44.7
C[C@]12CCC[C@H]1Cc1c(CN)oc(NS(=O)(=O)c3ccccc3)c12	0.0

**C8H8ClFO2 (±2 kJ/mol)**

isomer	relative enthalpy (kJ/mol)
COc1c(F)ccc(Cl)c1CO	118.5
OC(O)(CCl)c1ccc(F)cc1	13.5
OC(O)(Cl)Cc1ccc(F)cc1	0.0